Conformers of C=C[C@@H]1CCN([C@@H](OCC)N(CNC(N)=O)c2ccnc(C)n2)C1, calculated (gas phase, atoms numbered as in the SMILES, hydrogens last, machine-learned potential, ±0.004 eV)

conformer	shape	energy above the lowest (eV)
1	C1-C2-C3-C4 -10°; C5-N6-C7-O8 59°; N6-C7-O8-C9 -172°; C7-O8-C9-C10 176°; N6-C7-N11-C12 128°	0.000
2	C1-C2-C3-C4 130°; C5-N6-C7-O8 60°; N6-C7-O8-C9 -163°; C7-O8-C9-C10 176°; N6-C7-N11-C12 77°; hydrogen bond N15-H···N23 1.98 Å	0.243
3	C1-C2-C3-C4 -125°; C5-N6-C7-O8 61°; N6-C7-O8-C9 -175°; C7-O8-C9-C10 177°; N6-C7-N11-C12 125°	0.295
4	C1-C2-C3-C4 -11°; C5-N6-C7-O8 174°; N6-C7-O8-C9 -165°; C7-O8-C9-C10 -178°; N6-C7-N11-C12 103°; hydrogen bond N15-H···N23 2.01 Å	0.311
5	C1-C2-C3-C4 -122°; C5-N6-C7-O8 67°; N6-C7-O8-C9 -160°; C7-O8-C9-C10 86°; N6-C7-N11-C12 -98°	0.357